Relaxed molecules: calculated positions (Å); atoms in no particular order

atom	x (Å)	y (Å)	z (Å)
C1	0.532	-0.336	-1.261
N2	-0.494	-3.298	0.567
C3	-0.448	-2.170	0.817
N4	1.429	0.876	0.593
H5	-0.913	1.810	-1.686
H6	1.626	0.351	2.652
H7	0.903	-1.348	-1.435
C8	0.608	-0.011	0.204
H9	-0.844	-0.363	-2.898
H10	-0.133	-0.609	2.160
C11	-0.886	-0.232	-1.813
H12	2.390	1.857	2.147
N13	-1.490	1.031	-1.391
C14	-0.377	-0.739	1.108
H15	-1.500	-1.045	-1.423
H16	-2.396	1.157	-1.822
H17	0.638	1.785	2.318
H18	1.196	0.357	-1.775
H19	-1.361	-0.298	0.932
C20	1.520	1.224	2.003

Bonds of each atom but hydrogen, with their lengths:
C1: H7 1.092, C8 1.503, C11 1.525, H18 1.089
N2: C3 1.156
C3: N2 1.156, C14 1.462
N4: C8 1.270, C20 1.455
C8: C1 1.503, N4 1.270, C14 1.522
C11: C1 1.525, H9 1.094, N13 1.462, H15 1.091
N13: H5 1.013, C11 1.462, H16 1.011
C14: C3 1.462, C8 1.522, H10 1.088, H19 1.093
C20: N4 1.455, H6 1.093, H12 1.086, H17 1.092

Double bond: N4=C8
Triple bond: N2#C3

SMILES: C/N=C(\CC#N)CCN

Atoms in the order of the SMILES: C20, N4, C8, C14, C3, N2, C1, C11, N13


atom	x (Å)	y (Å)	z (Å)
O1	-1.291	-0.154	1.060
O2	-0.799	-0.038	-1.232
O3	0.661	-0.242	-1.490
C4	-0.496	0.426	0.104
H5	-0.636	1.500	0.190
H6	1.729	0.665	0.077
C7	0.927	-0.050	-0.087
H8	1.135	-0.995	0.417
H9	-1.230	-1.109	0.960

Bonds of each atom but hydrogen, with their lengths:
O1: C4 1.372, H9 0.962
O2: O3 1.497, C4 1.446
O3: O2 1.497, C7 1.441
C4: O1 1.372, O2 1.446, H5 1.086, C7 1.513
C7: O3 1.441, C4 1.513, H6 1.087, H8 1.091

SMILES: O[C@H]1COO1

Atoms in the order of the SMILES: O1, C4, C7, O3, O2


atom	x (Å)	y (Å)	z (Å)
H1	1.996	-1.089	-0.651
H2	1.183	-1.153	1.538
C3	0.502	-0.635	0.859
N4	-0.644	0.773	-1.591
H5	-0.814	1.736	-1.852
H6	-1.692	0.161	-0.325
P7	-1.169	-1.275	1.195
H8	0.629	2.446	-0.030
C9	0.760	0.588	-1.192
O10	-1.258	-2.699	0.903
O11	0.531	0.775	1.135
H12	2.161	1.559	0.120
H13	-0.847	0.208	-2.407
H14	-1.601	-0.010	2.862
H15	0.370	-1.572	-1.125
O16	-1.448	-0.948	2.721
O17	-2.136	-0.292	0.441
C18	0.946	-0.808	-0.605
C19	1.077	1.454	0.014
H20	1.454	0.782	-2.012

Bonds of each atom but hydrogen, with their lengths:
C3: H2 1.092, P7 1.821, O11 1.437, C18 1.540
N4: H5 1.012, C9 1.471, H13 1.013
P7: C3 1.821, O10 1.456, O16 1.585, O17 1.572
C9: N4 1.471, C18 1.526, C19 1.518, H20 1.092
O10: P7 1.456
O11: C3 1.437, C19 1.420
O16: P7 1.585, H14 0.961
O17: H6 0.995, P7 1.572
C18: H1 1.088, C3 1.540, C9 1.526, H15 1.089
C19: H8 1.089, C9 1.518, O11 1.420, H12 1.094

Double bond: P7=O10

SMILES: N[C@H]1CO[C@@H](P(=O)(O)O)C1

Atoms in the order of the SMILES: N4, C9, C19, O11, C3, P7, O10, O16, O17, C18


atom	x (Å)	y (Å)	z (Å)
H1	2.701	2.715	0.077
H2	-0.866	1.182	-1.321
C3	2.014	1.952	-0.262
H4	-3.005	-1.021	0.861
F5	-2.228	-2.358	-0.383
C6	-1.014	-0.422	0.203
C7	0.258	-1.057	-0.283
C8	-1.602	0.519	-0.842
H9	0.141	-1.998	-0.804
C10	1.862	0.714	0.509
O11	0.876	1.749	0.580
H12	2.321	-1.133	-0.536
F13	-1.583	-2.146	1.692
H14	-0.810	0.204	1.074
H15	2.461	0.622	1.409
C16	1.488	-0.559	-0.147
O17	-2.773	0.564	-1.118
C18	-2.040	-1.454	0.614
H19	1.801	1.929	-1.324

Bonds of each atom but hydrogen, with their lengths:
C3: H1 1.081, C10 1.466, O11 1.430, H19 1.083
F5: C18 1.359
C6: C7 1.502, C8 1.524, H14 1.092, C18 1.512
C7: C6 1.502, H9 1.082, C16 1.334
C8: H2 1.100, C6 1.524, O17 1.204
C10: C3 1.466, O11 1.431, H15 1.085, C16 1.480
O11: C3 1.430, C10 1.431
F13: C18 1.360
C16: C7 1.334, C10 1.480, H12 1.084
O17: C8 1.204
C18: H4 1.086, F5 1.359, C6 1.512, F13 1.360

Double bonds: C7=C16, C8=O17

SMILES: O=C[C@H](/C=C\[C@H]1CO1)C(F)F

Atoms in the order of the SMILES: O17, C8, C6, C7, C16, C10, C3, O11, C18, F13, F5